Computed bonds broken and formed (isolated molecules, 298.15 K, bond dissociation enthalpies in kJ/mol, ±2 kJ/mol)

Nc1cc2cccc(C=O)c2[nH]1 + hydrogen chloride, Cl → O=CCl + Nc1cc2ccccc2[nH]1
Broken: C-C in Nc1cc2cccc(C=O)c2[nH]1 442.5, Cl-H in hydrogen chloride, Cl 431.1
Formed: C-Cl in O=CCl 347.1, C-H in Nc1cc2ccccc2[nH]1 474.2
ΔH = 873.6 - 821.3 = 52.3 kJ/mol

C#CC(C)O + hydrogen bromide, Br → CC(O)Br + acetylene, C#C
Broken: C-C in C#CC(C)O 498.6, Br-H in hydrogen bromide, Br 364.7
Formed: C-Br in CC(O)Br 291.9, C-H in acetylene, C#C 557.2
ΔH = 863.3 - 849.1 = 14.2 kJ/mol